Reaction enthalpies from bond strengths, computed (gas phase, 298.15 K, bond dissociation enthalpies in kJ/mol, from a machine-learned potential, ±1.9 kJ/mol)

COCC(C)(C)C(N)=O + water (O) → COCC(C)(O)C(N)=O + methane (C)
Broken: C-C in COCC(C)(C)C(N)=O 348.2, O-H in water (O) 496.4
Formed: C-O in COCC(C)(O)C(N)=O 394.0, C-H in methane (C) 438.0
ΔH = 844.6 - 832.0 = 12.6 kJ/mol

COCC(C)(C)Cl + hydrogen sulfide (S) → methanethiol (CS) + CC(C)(Cl)CO
Broken: C-O in COCC(C)(C)Cl 348.8, S-H in hydrogen sulfide (S) 380.5
Formed: C-S in methanethiol (CS) 311.1, O-H in CC(C)(Cl)CO 443.7
ΔH = 729.3 - 754.8 = -25.5 kJ/mol

COCC(C)(C)N + hydrogen fluoride (F) → CC(C)(N)F + dimethyl ether (COC)
Broken: C-C in COCC(C)(C)N 334.6, F-H in hydrogen fluoride (F) 570.3
Formed: C-F in CC(C)(N)F 490.1, C-H in dimethyl ether (COC) 402.0
ΔH = 904.9 - 892.1 = 12.8 kJ/mol